Computed enthalpies of homolysis of NC(=O)CC(=O)OCBr (isolated molecules, 298.15 K, machine-learned potential, ±0.02 eV):

bond: radicals formed; enthalpy of homolysis (eV)
N-H: [NH]C(=O)CC(=O)OCBr + [H]; 4.975
C-N: [NH2] + O=[C]CC(=O)OCBr; 4.413
C-H: NC(=O)CC(=O)O[CH]Br + [H]; 4.336
C-O: NC(=O)C[C]=O + [O]CBr; 4.212
C-H: NC(=O)[CH]C(=O)OCBr + [H]; 4.033
C-C: [CH2]C(N)=O + O=[C]OCBr; 3.964
C-O: NC(=O)CC([O])=O + [CH2]Br; 3.834
C-C: N[C]=O + [CH2]C(=O)OCBr; 3.616
C-Br: [CH2]OC(=O)CC(N)=O + [Br]; 2.946